# Proton affinities (calculated, gas phase, 298.15 K, ±2 kJ/mol)

## CC(=O)NC1CCC(=O)C(C(=O)O)C1

| ion formed | atom | proton affinity (kJ/mol) |
| --- | --- | --- |
| CC(=[OH+])NC1CCC(=O)C(C(=O)O)C1 | O | 923 |
| CC(=O)NC1CCC(=O)C(C(O)=[OH+])C1 | O | 890 |
| CC(=O)NC1CCC(=[OH+])C(C(=O)O)C1 | O | 871 |

## CC(=O)NC1CCC(=O)C(C(C)(C)C)C1

| ion formed | atom | proton affinity (kJ/mol) |
| --- | --- | --- |
| CC(=[OH+])NC1CCC(=O)C(C(C)(C)C)C1 | O | 894 |
| CC(=O)NC1CCC(=[OH+])C(C(C)(C)C)C1 | O | 859 |

## CC(=O)NC1CCC(=O)C(C(C)=O)C1

| ion formed | atom | proton affinity (kJ/mol) |
| --- | --- | --- |
| CC(=O)C1CC(NC(C)=[OH+])CCC1=O | O | 928 |
| CC(=O)NC1CCC(=O)C(C(C)=[OH+])C1 | O | 899 |
| CC(=O)NC1CCC(=[OH+])C(C(C)=O)C1 | O | 885 |